## Conformers (computed, gas phase, atoms numbered as in the SMILES, hydrogens last, from a machine-learned potential, ±0.004 eV)

### Nc1nc(/C=C(/C(F)F)[C@H](O)[C@H]2CCC[C@H]3SCN[C@H]23)cs1

conformer	shape	relative energy (eV)
1	H23-N1-C2-N3 -19°; N3-C4-C5-C6 29°; C5-C6-C7-F8 11°; C5-C6-C10-O11 -88°; C6-C10-O11-H28 70°; C10 on C12 equatorial; S17 on C16 equatorial; N19 on C20 equatorial; hydrogen bond O11-H···N3 2.23 Å	0.000
2	H23-N1-C2-N3 152°; N3-C4-C5-C6 -6°; C5-C6-C7-F8 -92°; C5-C6-C10-O11 -117°; C6-C10-O11-H28 -85°; C10 on C12 equatorial; S17 on C16 equatorial; N19 on C20 equatorial; hydrogen bond O11-H···N19 1.99 Å	0.021
3	H23-N1-C2-N3 -150°; N3-C4-C5-C6 -147°; C5-C6-C7-F8 -114°; C5-C6-C10-O11 -90°; C6-C10-O11-H28 -84°; C10 on C12 equatorial; S17 on C16 equatorial; N19 on C20 equatorial; hydrogen bond O11-H···N19 2.00 Å	0.025
4	H23-N1-C2-N3 -19°; N3-C4-C5-C6 -4°; C5-C6-C7-F8 -109°; C5-C6-C10-O11 -132°; C6-C10-O11-H28 158°; C10 on C12 equatorial; S17 on C16 equatorial; N19 on C20 equatorial	0.036
5	H23-N1-C2-N3 -150°; N3-C4-C5-C6 -129°; C5-C6-C7-F8 46°; C5-C6-C10-O11 -130°; C6-C10-O11-H28 -83°; C10 on C12 equatorial; S17 on C16 equatorial; N19 on C20 equatorial; hydrogen bond O11-H···N19 1.98 Å	0.063

### Nc1nc(C=O)c(F)cc1OC/N=N/c1ccccc1

conformer	shape	relative energy (eV)
1	H21-N1-C2-N3 -159°; N3-C4-C5-O6 180°; C9-C10-O11-C12 0°; C10-O11-C12-N13 -75°; O11-C12-N13-N14 138°	0.000
2	H21-N1-C2-N3 158°; N3-C4-C5-O6 0°; C9-C10-O11-C12 -3°; C10-O11-C12-N13 -71°; O11-C12-N13-N14 152°	0.047
3	H21-N1-C2-N3 -159°; N3-C4-C5-O6 0°; C9-C10-O11-C12 -4°; C10-O11-C12-N13 -72°; O11-C12-N13-N14 141°	0.050
4	H21-N1-C2-N3 154°; N3-C4-C5-O6 -179°; C9-C10-O11-C12 -81°; C10-O11-C12-N13 -75°; O11-C12-N13-N14 138°	0.079
5	H21-N1-C2-N3 -18°; N3-C4-C5-O6 179°; C9-C10-O11-C12 -95°; C10-O11-C12-N13 68°; O11-C12-N13-N14 -148°	0.094